Deprotonation enthalpy by substituent (calculated, isolated molecules, 298.15 K, ±2 kJ/mol):

| substituent | molecule | product | deprotonation enthalpy (kJ/mol) |
| --- | --- | --- | --- |
| carboxy | O=C(O)CC(=O)c1ccccc1 | O=C(O)[CH-]C(=O)c1ccccc1 | 1368 |
| nitro | O=C(C[N+](=O)[O-])c1ccccc1 | O=C([CH-][N+](=O)[O-])c1ccccc1 | 1390 |
| formyl | O=CCC(=O)c1ccccc1 | O=C[CH-]C(=O)c1ccccc1 | 1398 |
| cyano | N#CCC(=O)c1ccccc1 | N#C[CH-]C(=O)c1ccccc1 | 1399 |
| methylsulfonyl | CS(=O)(=O)CC(=O)c1ccccc1 | CS(=O)(=O)[CH-]C(=O)c1ccccc1 | 1406 |
| carbamoyl | NC(=O)CC(=O)c1ccccc1 | NC(=O)[CH-]C(=O)c1ccccc1 | 1408 |
| acetyl | CC(=O)CC(=O)c1ccccc1 | CC(=O)[CH-]C(=O)c1ccccc1 | 1413 |
| methoxycarbonyl | COC(=O)CC(=O)c1ccccc1 | COC(=O)[CH-]C(=O)c1ccccc1 | 1432 |
| trifluoromethyl | O=C(CC(F)(F)F)c1ccccc1 | O=C([CH-]C(F)(F)F)c1ccccc1 | 1441 |
| phenyl | O=C(Cc1ccccc1)c1ccccc1 | O=C([CH-]c1ccccc1)c1ccccc1 | 1444 |
| ethynyl | C#CCC(=O)c1ccccc1 | C#C[CH-]C(=O)c1ccccc1 | 1447 |
| acetamido | CC(=O)NCC(=O)c1ccccc1 | CC(=O)N[CH-]C(=O)c1ccccc1 | 1453 |
| vinyl | C=CCC(=O)c1ccccc1 | C=C[CH-]C(=O)c1ccccc1 | 1453 |
| mercapto | O=C(CS)c1ccccc1 | O=C([CH-]S)c1ccccc1 | 1460 |
| bromo | O=C(CBr)c1ccccc1 | O=C([CH-]Br)c1ccccc1 | 1469 |
| chloro | O=C(CCl)c1ccccc1 | O=C([CH-]Cl)c1ccccc1 | 1470 |
| methylthio | CSCC(=O)c1ccccc1 | CS[CH-]C(=O)c1ccccc1 | 1471 |
| acetoxy | CC(=O)OCC(=O)c1ccccc1 | CC(=O)O[CH-]C(=O)c1ccccc1 | 1475 |
| hydroxymethyl | O=C(CCO)c1ccccc1 | O=C([CH-]CO)c1ccccc1 | 1476 |
| hydroxy | O=C(CO)c1ccccc1 | O=C([CH-]O)c1ccccc1 | 1482 |
| benzyl | O=C(CCc1ccccc1)c1ccccc1 | O=C([CH-]Cc1ccccc1)c1ccccc1 | 1486 |
| aminomethyl | NCCC(=O)c1ccccc1 | NC[CH-]C(=O)c1ccccc1 | 1493 |
| fluoro | O=C(CF)c1ccccc1 | O=C([CH-]F)c1ccccc1 | 1495 |
| tert-butyl | CC(C)(C)CC(=O)c1ccccc1 | CC(C)(C)[CH-]C(=O)c1ccccc1 | 1496 |
| amino | NCC(=O)c1ccccc1 | N[CH-]C(=O)c1ccccc1 | 1498 |
| methoxy | COCC(=O)c1ccccc1 | CO[CH-]C(=O)c1ccccc1 | 1498 |
| cyclopropyl | O=C(CC1CC1)c1ccccc1 | O=C([CH-]C1CC1)c1ccccc1 | 1501 |
| dimethylamino | CN(C)CC(=O)c1ccccc1 | CN(C)[CH-]C(=O)c1ccccc1 | 1501 |
| isopropyl | CC(C)CC(=O)c1ccccc1 | CC(C)[CH-]C(=O)c1ccccc1 | 1503 |
| ethyl | CCCC(=O)c1ccccc1 | CC[CH-]C(=O)c1ccccc1 | 1508 |
| methyl | CCC(=O)c1ccccc1 | C[CH-]C(=O)c1ccccc1 | 1515 |